A relaxed molecule, calculated positions (Å). Atoms in no particular order

atom x y z
C1 0.75 -2.24 0.67
H2 -0.52 -1.00 -1.47
C3 -0.56 2.19 -1.22
O4 1.53 0.66 -0.90
H5 -0.85 3.03 -1.84
H6 -1.29 -3.91 1.37
C7 -1.14 -1.06 -0.57
C8 -0.71 -2.18 0.31
H9 0.96 -3.10 1.29
O10 1.83 2.90 -1.95
H11 2.54 2.69 0.82
C12 -1.59 -3.09 0.74
C13 -1.06 0.29 0.09
O14 -0.86 0.50 1.26
H15 1.36 -2.29 -0.23
N16 -1.40 1.37 -0.77
S17 1.23 2.06 -0.96
H18 1.04 -1.34 1.20
H19 1.15 3.80 0.61
H20 0.90 2.17 1.35
H21 -2.17 -1.18 -0.90
H22 -2.63 -3.03 0.46
C23 1.47 2.76 0.63

SMILES: C=C(C)CC(=O)/N=C\S(C)(=O)=O